## Calculated electron affinities of radicals (gas phase, 298.15 K, from a machine-learned potential, ±0.02 eV)

{"radical": "[CH2]S(=O)(=O)C(C)=C=O", "anion": "[CH2-]S(=O)(=O)C(C)=C=O", "electron_affinity_ev": 2.506}
{"radical": "[NH]C(=O)c1nc(S)cs1", "anion": "[NH-]C(=O)c1nc(S)cs1", "electron_affinity_ev": 3.440}
{"radical": "COC(=O)[N]CC#N", "anion": "COC(=O)[N-]CC#N", "electron_affinity_ev": 3.393}
{"radical": "COC(=O)N[CH]C#N", "anion": "COC(=O)N[CH-]C#N", "electron_affinity_ev": 1.512}
{"radical": "[O]C(=O)C(Br)CS", "anion": "O=C([O-])C(Br)CS", "electron_affinity_ev": 4.135}
{"radical": "O=C(O)[C](Br)CS", "anion": "O=C(O)[C-](Br)CS", "electron_affinity_ev": 2.312}
{"radical": "O=C(O)C(Br)C[S]", "anion": "O=C(O)C(Br)C[S-]", "electron_affinity_ev": 2.727}